Calculated bond dissociation enthalpy by substituent (isolated molecules, 298.15 K, ±0.02 eV)

{"substituent": "methylsulfonyl", "molecule": "CS(=O)(=O)c1nc(C(=O)O)cs1", "product": "CS(=O)(=O)c1nc(C(=O)O)[c]s1 + [H]", "bond_dissociation_enthalpy_ev": 5.207}
{"substituent": "methoxy", "molecule": "COc1nc(C(=O)O)cs1", "product": "COc1nc(C(=O)O)[c]s1 + [H]", "bond_dissociation_enthalpy_ev": 5.229}
{"substituent": "vinyl", "molecule": "C=Cc1nc(C(=O)O)cs1", "product": "C=Cc1nc(C(=O)O)[c]s1 + [H]", "bond_dissociation_enthalpy_ev": 5.231}
{"substituent": "acetoxy", "molecule": "CC(=O)Oc1nc(C(=O)O)cs1", "product": "CC(=O)Oc1nc(C(=O)O)[c]s1 + [H]", "bond_dissociation_enthalpy_ev": 5.232}
{"substituent": "bromo", "molecule": "O=C(O)c1csc(Br)n1", "product": "O=C(O)c1[c]sc(Br)n1 + [H]", "bond_dissociation_enthalpy_ev": 5.235}
{"substituent": "methylthio", "molecule": "CSc1nc(C(=O)O)cs1", "product": "CSc1nc(C(=O)O)[c]s1 + [H]", "bond_dissociation_enthalpy_ev": 5.237}
{"substituent": "cyclopropyl", "molecule": "O=C(O)c1csc(C2CC2)n1", "product": "O=C(O)c1[c]sc(C2CC2)n1 + [H]", "bond_dissociation_enthalpy_ev": 5.237}
{"substituent": "amino", "molecule": "Nc1nc(C(=O)O)cs1", "product": "Nc1nc(C(=O)O)[c]s1 + [H]", "bond_dissociation_enthalpy_ev": 5.246}